Reaction enthalpies from bond strengths (computed, gas phase, 298.15 K, bond dissociation enthalpies in kJ/mol, machine-learned potential, ±2 kJ/mol)

CN(C)c1ccc2cccc(C3CC3)c2c1 + ClCl (chlorine) -> CN(C)c1ccc2ccc(Cl)c(C3CC3)c2c1 + Cl (hydrogen chloride): ΔH -119 kJ/mol
  broken: C-H in CN(C)c1ccc2cccc(C3CC3)c2c1 470, Cl-Cl in ClCl (chlorine) 242
  formed: C-Cl in CN(C)c1ccc2ccc(Cl)c(C3CC3)c2c1 400, H-Cl in Cl (hydrogen chloride) 431

NCc1cc(F)on1 + Cl (hydrogen chloride) -> NC(Cl)c1cc(F)on1 + [H][H] (hydrogen): ΔH 54 kJ/mol
  broken: C-H in NCc1cc(F)on1 349, Cl-H in Cl (hydrogen chloride) 431
  formed: C-Cl in NC(Cl)c1cc(F)on1 291, H-H in [H][H] (hydrogen) 435

C#CC=[N+](C)[O-] + S (hydrogen sulfide) -> C[N+]([O-])=CS + C#C (acetylene): ΔH 16 kJ/mol
  broken: C-C in C#CC=[N+](C)[O-] 591, S-H in S (hydrogen sulfide) 380
  formed: C-S in C[N+]([O-])=CS 398, C-H in C#C (acetylene) 557

CC(C)(C)C=CCC(N)=O + CCl (chloromethane) -> C (methane) + CC(C)(C=CCC(N)=O)CCl: ΔH -25 kJ/mol
  broken: H-C in CC(C)(C)C=CCC(N)=O 430, C-Cl in CCl (chloromethane) 350
  formed: H-C in C (methane) 438, C-Cl in CC(C)(C=CCC(N)=O)CCl 367

C=CCC=Cc1cccc(-c2ccccc2)c1 + Cl (hydrogen chloride) -> Clc1ccccc1 (chlorobenzene) + C=CCC=Cc1ccccc1: ΔH 48 kJ/mol
  broken: C-C in C=CCC=Cc1cccc(-c2ccccc2)c1 493, Cl-H in Cl (hydrogen chloride) 431
  formed: C-Cl in Clc1ccccc1 (chlorobenzene) 405, C-H in C=CCC=Cc1ccccc1 471